Distorted molecules, calculated positions (Å) and forces (meV/Å, ±9). Atoms in the order of the SMILES, hydrogens last

CC(=O)N[C@H]1C[C@@H]1/C=C\F

Energy above the relaxed shape: 9808 meV

atom  x (Å)   y (Å)   z (Å)   Fx (meV/Å)  Fy (meV/Å)  Fz (meV/Å)
C1    0.517   0.955   3.444   -1889       -11985      -3320
C2    -0.304  0.552   2.070   -9243       9139        14453
O3    -1.541  1.072   2.189   4219        -2726       -1921
N4    0.346   0.050   1.248   -1888       -4484       -13059
C5    -0.663  -0.386  -0.164  241         2320        2568
C6    -1.203  0.866   -0.933  11344       -2276       4626
C7    0.085   0.008   -1.470  -3016       -431        3644
C8    -0.061  -1.105  -2.279  -10512      1817        3165
C9    0.509   -1.534  -3.235  8970        -4171       -11364
F10   1.888   -1.071  -3.575  -1458       -60         1290
H11   0.238   0.672   4.378   -1380       -139        2278
H12   1.694   0.123   3.268   -2858       1434        809
H13   1.078   1.613   3.215   6165        9865        -1970
H14   1.175   -0.360  1.250   4119        -1922       465
H15   -1.463  -1.233  0.128   2553        1752        -972
H16   -2.001  0.814   -1.387  -7901       -428        -4442
H17   -0.758  1.765   -0.573  -540        626         239
H18   1.070   0.306   -1.407  1643        1409        590
H19   -1.261  -1.337  -2.438  2874        -225        721
H20   0.481   -2.179  -4.178  -1441       488         2199

CCCOC[N+](=O)[O-]

Energy above the relaxed shape: 242 meV

atom  x (Å)   y (Å)   z (Å)   Fx (meV/Å)  Fy (meV/Å)  Fz (meV/Å)
C1    -0.696  1.825   -1.089  1123        1650        -564
C2    -1.410  1.132   0.020   -43         -1388       256
C3    -0.776  -0.253  0.340   -1630       495         -1048
O4    0.503   -0.002  0.850   857         -700        326
C5    1.217   -1.167  1.079   -1682       936         -453
N6    1.810   -1.715  -0.180  12          -534        -1106
O7    2.404   -2.759  0.040   292         -142        -309
O8    1.665   -1.183  -1.281  60          -215        1234
H9    0.357   2.057   -0.801  -682        -336        -250
H10   -1.153  2.833   -1.298  264         -1101       -1
H11   -0.663  1.216   -2.009  -109        346         366
H12   -2.435  0.976   -0.280  -430        -289        -53
H13   -1.467  1.730   0.920   262         113         262
H14   -1.399  -0.795  1.071   286         156         -22
H15   -0.761  -0.880  -0.601  242         657         840
H16   0.578   -1.969  1.488   439         203         -188
H17   2.051   -0.954  1.691   740         151         709